Molecules in contact (calculated, isolated molecules, best geometry found, against the relaxed molecules far apart, machine-learned potential, ±0.1 kcal/mol):

| pair | interaction energy (kcal/mol) |
| --- | --- |
| CC(CO)CO with CO | -4.4 |
| CP(C)CC=N with CCl | -4.9 |
| O=C(O)[C@@H]1C=N1 with N | -11.8 |
| ClCCCCCl with N#Cc1ccccc1 | -4.6 |
| C[NH3+] with O=c1cc[nH]c(=O)[nH]1 | -26.9 |
| C=C(O)[C@@H]1CO1 with O=c1cc[nH]c(=O)[nH]1 | -9.9 |

22
CC(CO)CO and CO, interaction energy -4.4 kcal/mol
C 2.294 -0.808 -1.317
C 0.859 -0.334 -1.124
C 0.850 1.133 -0.730
O -0.459 1.694 -0.647
C 0.139 -1.175 -0.088
O 0.051 -2.503 -0.592
H 2.793 -0.242 -2.104
H 2.314 -1.862 -1.582
H 2.863 -0.679 -0.395
H 0.319 -0.443 -2.071
H 1.281 1.258 0.264
H 1.457 1.708 -1.433
H -0.878 1.619 -1.506
H 0.699 -1.150 0.853
H -0.855 -0.768 0.104
H -0.401 -3.042 0.058
C -2.504 0.801 2.229
O -1.179 1.258 2.063
H -2.618 0.501 3.268
H -3.237 1.582 2.014
H -2.722 -0.064 1.596
H -1.068 1.516 1.141

21
CP(C)CC=N and CCl, interaction energy -4.9 kcal/mol
C -0.999 0.903 1.141
P -1.794 -0.615 0.484
C -1.129 -1.841 1.677
C -0.625 -0.966 -0.919
C -0.858 -0.013 -2.037
N -0.041 0.935 -2.285
H -1.506 1.201 2.058
H -1.102 1.711 0.418
H 0.059 0.743 1.350
H -1.372 -2.849 1.341
H -1.600 -1.688 2.647
H -0.048 -1.748 1.786
H -0.841 -1.984 -1.251
H 0.409 -0.907 -0.576
H -1.781 -0.150 -2.604
H -0.378 1.496 -3.064
C 2.714 1.286 -0.118
Cl 2.781 -0.220 0.840
H 3.671 1.403 -0.612
H 1.908 1.198 -0.841
H 2.535 2.107 0.566

13
O=C(O)[C@@H]1C=N1 and N, interaction energy -11.8 kcal/mol
O 0.887 0.439 0.336
C 0.167 -0.275 -0.328
O -1.159 -0.242 -0.309
C 0.687 -1.310 -1.259
C 2.057 -1.760 -1.101
N 1.976 -0.922 -2.024
H -1.440 0.465 0.335
H -0.039 -1.889 -1.809
H 2.786 -2.362 -0.587
N -1.555 1.768 1.510
H -1.892 2.675 1.217
H -1.928 1.591 2.433
H -0.545 1.822 1.586